Molecules relaxed and distorted, computed positions (pm). Atoms in the order of the SMILES, hydrogens last

C#CC[C@@H](CN)COC(F)(F)F:

47 zJ higher:
atom x y z
C1 28.6 353.4 -43.7
C2 77.7 245.8 -20.3
C3 133.7 113.4 5.3
C4 55.7 1.8 -65.4
C5 125.3 -132.4 -45.5
N6 59.9 -235.9 -125.3
C7 -88.8 -3.2 -20.4
O8 -87.5 -27.2 122.0
C9 -207.7 -38.0 178.8
F10 -192.4 -57.2 298.1
F11 -282.3 72.1 163.6
F12 -279.5 -139.5 129.4
H13 -13.6 448.9 -63.3
H14 237.5 111.4 -28.3
H15 134.2 94.6 112.7
H16 53.2 24.2 -172.5
H17 117.8 -160.8 59.5
H18 231.7 -120.4 -68.5
H19 87.9 -327.8 -94.5
H20 86.7 -227.9 -222.6
H21 -138.8 91.5 -39.6
H22 -140.5 -85.0 -69.8

Relaxed:
atom x y z
C1 28.6 353.4 -43.7
C2 77.7 245.8 -20.3
C3 133.7 113.4 5.3
C4 55.7 1.8 -65.4
C5 125.3 -132.4 -45.5
N6 59.9 -235.9 -125.3
C7 -88.8 -3.2 -20.4
O8 -87.5 -27.2 122.0
C9 -207.7 -38.0 178.8
F10 -191.0 -58.8 308.4
F11 -282.3 72.1 163.6
F12 -279.5 -139.5 129.4
H13 -13.6 448.9 -63.3
H14 237.5 111.4 -28.3
H15 134.2 94.6 112.7
H16 53.2 24.2 -172.5
H17 117.8 -160.8 59.5
H18 231.7 -120.4 -68.5
H19 87.9 -327.8 -94.5
H20 86.7 -227.9 -222.6
H21 -138.8 91.5 -39.6
H22 -140.5 -85.0 -69.8

NCCOCOCCl:

Relaxed:
atom x y z
N1 -151.7 -198.9 47.1
C2 -186.1 -109.1 -62.2
C3 -77.6 -11.3 -101.6
O4 -51.3 71.9 10.8
C5 49.8 164.4 -11.4
O6 177.5 104.3 -22.3
C7 219.4 41.4 93.1
Cl8 265.5 158.7 222.3
H9 -71.8 -256.0 22.2
H10 -124.8 -144.5 128.0
H11 -212.6 -168.8 -149.6
H12 -274.9 -53.0 -33.1
H13 13.5 -64.4 -130.8
H14 -110.1 50.8 -185.9
H15 36.2 217.2 -105.9
H16 48.0 233.2 73.0
H17 142.0 -21.2 136.7
H18 308.9 -14.8 69.6

41 zJ higher:
atom x y z
N1 -152.5 -199.0 49.8
C2 -186.8 -108.8 -62.5
C3 -78.4 -12.1 -97.8
O4 -49.4 71.7 8.6
C5 51.0 165.7 -14.2
O6 175.0 103.3 -24.3
C7 216.4 42.3 90.1
Cl8 263.8 160.8 219.3
H9 -71.6 -256.5 21.1
H10 -125.5 -148.0 126.9
H11 -211.1 -168.6 -148.5
H12 -275.2 -53.9 -33.5
H13 15.7 -64.1 -129.5
H14 -112.0 49.9 -182.0
H15 34.2 214.9 -105.4
H16 50.3 232.6 77.5
H17 141.4 -21.7 134.0
H18 307.1 -15.5 71.4

CSCC[C@@H](Cl)Oc1ccccc1:

1414 zJ higher:
atom x y z
C1 -309.2 229.3 200.3
S2 -157.0 110.1 211.7
C3 -42.7 208.6 157.7
C4 -39.1 218.9 3.2
C5 -28.9 94.8 -74.6
Cl6 -54.1 119.4 -264.9
O7 90.7 44.6 -60.6
C8 125.8 -105.1 -64.9
C9 12.7 -180.9 -125.6
C10 61.7 -313.5 -153.2
C11 200.8 -372.5 -103.1
C12 271.6 -265.2 -40.9
C13 247.4 -140.8 -14.2
H14 -334.1 227.9 87.2
H15 -284.8 299.7 243.1
H16 -395.7 169.9 258.7
H17 -41.1 300.5 205.5
H18 77.3 174.5 167.8
H19 38.0 282.1 -49.0
H20 -138.1 278.5 -42.6
H21 -103.8 21.0 -62.4
H22 -58.9 -156.0 -168.2
H23 -13.3 -383.9 -200.0
H24 206.0 -461.2 -117.0
H25 373.0 -306.1 -5.7
H26 302.1 -70.1 27.9

Relaxed:
atom x y z
C1 -304.2 217.3 197.9
S2 -163.1 107.4 218.6
C3 -33.9 208.5 142.7
C4 -44.4 222.2 -8.7
C5 -31.3 89.2 -78.9
Cl6 -55.3 114.5 -256.6
O7 94.8 38.8 -52.5
C8 118.2 -95.3 -72.3
C9 28.5 -182.4 -133.1
C10 63.3 -316.8 -145.7
C11 185.4 -363.6 -99.6
C12 274.6 -274.7 -40.1
C13 241.4 -140.9 -26.4
H14 -329.3 232.2 93.2
H15 -284.9 313.3 245.6
H16 -388.4 169.7 247.5
H17 -35.4 307.1 189.3
H18 59.9 160.4 169.6
H19 34.6 287.9 -45.3
H20 -139.7 266.6 -37.2
H21 -109.1 19.4 -48.6
H22 -65.7 -147.6 -172.4
H23 -6.3 -384.5 -193.0
H24 211.2 -468.0 -110.1
H25 370.3 -309.8 -4.1
H26 309.1 -70.4 19.7

N#Cc1ccc([C@@H](CN)C[C@@H]2CO2)cc1:

85 zJ higher:
atom x y z
N1 348.8 87.1 452.6
C2 272.3 69.7 367.3
C3 177.5 48.1 261.9
C4 130.3 156.5 187.4
C5 38.7 135.0 85.5
C6 -7.6 6.6 56.0
C7 -106.6 -16.2 -55.6
C8 -234.7 65.7 -35.8
N9 -307.4 42.3 87.9
C10 -44.6 14.0 -192.5
C11 72.3 -75.1 -222.2
C12 92.7 -134.4 -354.0
O13 39.3 -212.4 -246.4
C14 40.7 -100.4 131.3
C15 132.5 -80.8 233.5
H16 165.6 256.1 209.7
H17 3.1 219.8 28.4
H18 -133.9 -122.1 -54.9
H19 -302.0 44.8 -119.2
H20 -211.0 172.2 -41.4
H21 -248.5 61.9 167.9
H22 -334.6 -54.9 95.1
H23 -12.3 118.5 -196.5
H24 -120.3 -0.1 -269.8
H25 176.8 -60.4 -145.8
H26 192.3 -162.6 -385.6
H27 22.2 -112.0 -433.1
H28 6.4 -200.6 108.9
H29 169.5 -164.3 291.3

Relaxed:
atom x y z
N1 348.8 87.1 452.6
C2 272.3 69.7 367.3
C3 177.5 48.1 261.9
C4 130.3 156.5 187.4
C5 38.7 135.0 85.5
C6 -7.6 6.6 56.0
C7 -106.6 -16.2 -55.6
C8 -234.7 65.7 -35.8
N9 -307.4 42.3 87.9
C10 -44.6 14.0 -192.5
C11 72.3 -75.1 -222.2
C12 92.7 -134.4 -354.0
O13 39.3 -212.4 -246.4
C14 40.7 -100.4 131.3
C15 132.5 -80.8 233.5
H16 165.6 256.1 209.7
H17 3.1 219.8 28.4
H18 -133.9 -122.1 -54.9
H19 -302.0 44.8 -119.2
H20 -211.0 172.2 -41.4
H21 -248.5 61.9 167.9
H22 -334.6 -54.9 95.1
H23 -12.3 118.5 -196.5
H24 -120.3 -0.1 -269.8
H25 159.4 -62.7 -158.6
H26 192.3 -162.6 -385.6
H27 22.2 -112.0 -433.1
H28 6.4 -200.6 108.9
H29 169.5 -164.3 291.3

O=C(O)CNC(=O)CC(=O)O:

Relaxed:
atom x y z
O1 -215.6 -110.7 18.3
C2 -152.1 -160.8 106.9
O3 -206.0 -238.7 202.4
C4 -2.3 -148.5 126.2
N5 56.3 -53.9 35.8
C6 35.2 77.9 58.2
O7 -13.7 121.1 160.8
C8 82.7 175.0 -48.8
C9 92.4 126.1 -190.7
O10 108.7 12.2 -227.0
O11 84.1 228.2 -277.3
H12 -300.7 -243.0 184.4
H13 42.2 -246.7 111.2
H14 16.2 -118.3 229.0
H15 77.9 -81.2 -58.9
H16 18.2 262.4 -44.6
H17 182.6 208.8 -20.4
H18 94.1 190.3 -365.6

1162 zJ higher:
atom x y z
O1 -208.1 -103.0 18.0
C2 -154.4 -185.9 105.8
O3 -210.7 -229.4 202.9
C4 -12.1 -145.0 131.3
N5 67.5 -58.0 37.1
C6 23.6 68.8 63.3
O7 -30.4 134.9 176.7
C8 72.1 180.1 -49.1
C9 90.5 130.8 -195.6
O10 117.3 13.3 -227.9
O11 97.1 214.9 -264.9
H12 -305.7 -232.8 193.1
H13 42.7 -248.8 101.0
H14 24.4 -102.4 225.4
H15 87.5 -78.9 -55.4
H16 27.8 265.2 -26.4
H17 174.8 211.8 3.9
H18 88.1 197.4 -365.0

COC[C@@H](O)/C=C/C(=O)c1ccc(C#N)cc1:

Relaxed:
atom x y z
C1 449.6 155.9 -148.6
O2 327.3 153.9 -78.2
C3 345.6 172.4 60.2
C4 207.1 175.4 122.6
O5 129.9 278.4 65.0
C6 141.5 40.8 113.4
C7 19.2 19.7 64.7
C8 -35.5 -117.9 58.0
O9 32.9 -215.6 82.7
C10 -178.8 -136.1 18.0
C11 -219.1 -263.1 -24.0
C12 -350.4 -286.4 -61.1
C13 -443.3 -182.0 -54.8
C14 -579.7 -205.8 -92.4
N15 -689.8 -225.1 -123.0
C16 -404.4 -55.2 -11.8
C17 -272.1 -32.6 23.7
H18 426.7 140.2 -253.6
H19 500.4 252.0 -136.4
H20 515.8 76.2 -113.7
H21 405.4 91.1 102.9
H22 396.4 267.5 79.5
H23 218.7 200.7 228.3
H24 145.3 273.1 -30.0
H25 198.2 -44.3 149.5
H26 -39.4 102.9 28.8
H27 -145.6 -342.2 -26.7
H28 -382.0 -384.1 -94.4
H29 -477.2 24.3 -6.4
H30 -243.1 65.7 57.8

47 zJ higher:
atom x y z
C1 449.6 155.9 -148.6
O2 327.3 153.9 -78.2
C3 345.6 172.4 60.2
C4 207.1 175.4 122.6
O5 129.9 278.4 65.0
C6 141.5 40.8 113.4
C7 19.2 19.7 64.7
C8 -35.5 -117.9 58.0
O9 32.9 -215.6 82.7
C10 -178.8 -136.1 18.0
C11 -219.1 -263.1 -24.0
C12 -350.4 -286.4 -61.1
C13 -443.3 -182.0 -54.8
C14 -579.7 -205.8 -92.4
N15 -689.8 -225.1 -123.0
C16 -410.3 -48.9 -11.4
C17 -272.1 -32.6 23.7
H18 426.7 140.2 -253.6
H19 500.4 252.0 -136.4
H20 515.8 76.2 -113.7
H21 405.4 91.1 102.9
H22 396.4 267.5 79.5
H23 218.7 200.7 228.3
H24 145.3 273.1 -30.0
H25 198.2 -44.3 149.5
H26 -39.4 102.9 28.8
H27 -145.6 -342.2 -26.7
H28 -382.0 -384.1 -94.4
H29 -477.2 24.3 -6.4
H30 -243.1 65.7 57.8